Calculated reaction enthalpies from bond strengths (isolated molecules, 298.15 K, bond dissociation enthalpies in kJ/mol, ±2 kJ/mol)

COc1ncccc1O + O -> Oc1cccnc1O + CO: ΔH 16.9 kJ/mol
  broken: C-O in COc1ncccc1O 437.7, O-H in O 496.4
  formed: C-O in Oc1cccnc1O 479.1, O-H in CO 438.1

COc1ncccc1SC + Cl -> CSc1cccnc1Cl + CO: ΔH 45.0 kJ/mol
  broken: C-O in COc1ncccc1SC 429.9, Cl-H in Cl 431.1
  formed: C-Cl in CSc1cccnc1Cl 377.9, O-H in CO 438.1

CS(=O)(=O)c1cccnc1F + CCl -> C + CS(=O)(=O)c1ccc(Cl)nc1F: ΔH -21.3 kJ/mol
  broken: H-C in CS(=O)(=O)c1cccnc1F 457.5, C-Cl in CCl 349.7
  formed: H-C in C 438.0, C-Cl in CS(=O)(=O)c1ccc(Cl)nc1F 390.5